Computed positions (Å), relaxed molecules. Atoms in the order of the SMILES, hydrogens last

C=C/C=C(/Oc1ccccc1)C(=O)OC(C)=O:

Double bonds: C1=C2, C3=C4, C12=O13, C15=O17
Aromatic bonds: C6:C7, C6:C11, C7:C8, C8:C9, C9:C10, C10:C11

| atom | x (Å) | y (Å) | z (Å) |
| --- | --- | --- | --- |
| C1 | 0.160 | -1.310 | -4.025 |
| C2 | -0.685 | -0.897 | -3.071 |
| C3 | -0.208 | -0.201 | -1.894 |
| C4 | -0.951 | 0.263 | -0.872 |
| O5 | -0.436 | 0.902 | 0.226 |
| C6 | 0.896 | 0.672 | 0.541 |
| C7 | 1.309 | -0.594 | 0.938 |
| C8 | 2.636 | -0.775 | 1.309 |
| C9 | 3.528 | 0.293 | 1.283 |
| C10 | 3.093 | 1.552 | 0.888 |
| C11 | 1.768 | 1.748 | 0.509 |
| C12 | -2.431 | 0.174 | -0.814 |
| O13 | -3.160 | 0.020 | -1.746 |
| O14 | -2.972 | 0.398 | 0.446 |
| C15 | -2.494 | -0.361 | 1.482 |
| C16 | -2.845 | 0.257 | 2.794 |
| O17 | -1.897 | -1.385 | 1.305 |
| H18 | 1.224 | -1.128 | -3.952 |
| H19 | -0.199 | -1.832 | -4.899 |
| H20 | -1.745 | -1.075 | -3.166 |
| H21 | 0.866 | -0.073 | -1.815 |
| H22 | 0.595 | -1.405 | 0.959 |
| H23 | 2.970 | -1.753 | 1.625 |
| H24 | 4.558 | 0.143 | 1.574 |
| H25 | 3.782 | 2.385 | 0.869 |
| H26 | 1.404 | 2.716 | 0.196 |
| H27 | -3.887 | 0.564 | 2.797 |
| H28 | -2.646 | -0.448 | 3.593 |
| H29 | -2.232 | 1.148 | 2.923 |

CC(=O)OCSSCc1ccc([N+](=O)[O-])cc1:

Double bonds: C2=O3, N13=O14
Aromatic bonds: C9:C10, C9:C17, C10:C11, C11:C12, C12:C16, C16:C17

| atom | x (Å) | y (Å) | z (Å) |
| --- | --- | --- | --- |
| C1 | 1.398 | 2.354 | -1.064 |
| C2 | 1.388 | 1.075 | -1.842 |
| O3 | 1.349 | 0.980 | -3.040 |
| O4 | 1.418 | -0.007 | -1.027 |
| C5 | 1.504 | -1.248 | -1.720 |
| S6 | -0.022 | -1.767 | -2.556 |
| S7 | -0.699 | -3.271 | -1.366 |
| C8 | -1.937 | -2.470 | -0.288 |
| C9 | -1.399 | -1.303 | 0.475 |
| C10 | -0.425 | -1.482 | 1.460 |
| C11 | 0.107 | -0.395 | 2.135 |
| C12 | -0.352 | 0.873 | 1.809 |
| N13 | 0.236 | 2.034 | 2.484 |
| O14 | -0.106 | 3.145 | 2.102 |
| O15 | 1.045 | 1.825 | 3.375 |
| C16 | -1.327 | 1.084 | 0.851 |
| C17 | -1.845 | -0.017 | 0.181 |
| H18 | 2.002 | 2.260 | -0.166 |
| H19 | 0.380 | 2.593 | -0.762 |
| H20 | 1.771 | 3.149 | -1.699 |
| H21 | 1.747 | -1.996 | -0.975 |
| H22 | 2.271 | -1.178 | -2.488 |
| H23 | -2.792 | -2.181 | -0.895 |
| H24 | -2.245 | -3.277 | 0.379 |
| H25 | -0.070 | -2.479 | 1.686 |
| H26 | 0.865 | -0.510 | 2.893 |
| H27 | -1.663 | 2.087 | 0.638 |
| H28 | -2.597 | 0.126 | -0.582 |

CO[C@H]1N[C@H]1C=O:

Double bond: C6=O7

| atom | x (Å) | y (Å) | z (Å) |
| --- | --- | --- | --- |
| C1 | 0.457 | -1.666 | 1.307 |
| O2 | -0.466 | -0.808 | 0.655 |
| C3 | 0.054 | 0.454 | 0.489 |
| N4 | 1.016 | 0.615 | -0.579 |
| C5 | -0.336 | 1.217 | -0.715 |
| C6 | -1.194 | 0.571 | -1.744 |
| O7 | -2.117 | 1.145 | -2.269 |
| H8 | -0.015 | -2.640 | 1.380 |
| H9 | 0.686 | -1.297 | 2.310 |
| H10 | 1.379 | -1.745 | 0.728 |
| H11 | 0.220 | 1.002 | 1.412 |
| H12 | 1.697 | 1.330 | -0.356 |
| H13 | -0.456 | 2.288 | -0.624 |
| H14 | -0.925 | -0.465 | -1.994 |